Heats of reaction (calculated, isolated molecules, 298.15 K, from a machine-learned potential, ±0.03 eV)

reaction	type	reaction enthalpy (eV)
CS(=O)(=O)CC=CC(=O)CO + methane (C) ⇌ CC=CC(=O)CO + dimethyl sulfone (CS(C)(=O)=O)	exchange of groups with methane	0.056
CS(=O)(=O)CC=CC(=O)CO + 1,3-butadiene (C=CC=C) ⇌ CS(=O)(=O)CC1CC=CCC1C(=O)CO	Diels-Alder reaction with 1,3-butadiene	-1.723
CS(=O)(=O)CC=CC(=O)CO + water (O) ⇌ CS(=O)(=O)CC(O)CC(=O)CO	addition of water to the C=C bond	-0.465
CS(=O)(=O)CC=CC(=O)CO + water (O) ⇌ CS(=O)(=O)CC=CC(O)(O)CO	hydration of the carbonyl group	-0.196
CS(=O)(=O)CC=CC(=O)CS(C)(=O)=O + water (O) ⇌ CS(=O)(=O)CCC(O)C(=O)CS(C)(=O)=O	addition of water to the C=C bond	-0.498
CS(=O)(=O)CC=CC(=O)CS(C)(=O)=O + hydrogen ([H][H]) ⇌ CS(=O)(=O)CC=CC(O)CS(C)(=O)=O	hydrogenation of the C=O bond	-0.715
CS(=O)(=O)CC=CC(=O)CS(C)(=O)=O + water (O) ⇌ CS(=O)(=O)CC=CC(O)(O)CS(C)(=O)=O	hydration of the carbonyl group	-0.283
CS(=O)(=O)CC=CC(=O)CS(C)(=O)=O + hydrogen chloride (Cl) ⇌ CS(=O)(=O)CCC(Cl)C(=O)CS(C)(=O)=O	addition of hydrogen chloride to the C=C bond	-0.494
CS(=O)(=O)CC=CC(=O)C[N+](=O)[O-] + methanol (CO) ⇌ COC(O)(C=CCS(C)(=O)=O)C[N+](=O)[O-]	addition of methanol to the carbonyl group	-0.547
CS(=O)(=O)CC=CC(=O)C[N+](=O)[O-] + chlorine (ClCl) ⇌ CS(=O)(=O)CC=CC(=O)C(Cl)[N+](=O)[O-] + hydrogen chloride (Cl)	chlorination of a saturated carbon	-0.998
CS(=O)(=O)CC=CC(=O)C[N+](=O)[O-] + hydrogen chloride (Cl) ⇌ CS(=O)(=O)CCC(Cl)C(=O)C[N+](=O)[O-]	addition of hydrogen chloride to the C=C bond	-0.604
CS(=O)(=O)CC=CC(=O)C[N+](=O)[O-] + bromine (BrBr) ⇌ CS(=O)(=O)CC(Br)C(Br)C(=O)C[N+](=O)[O-]	addition of bromine to the C=C bond	-0.991
CS(=O)(=O)CC=CC(=O)Cc1ccccc1 + water (O) ⇌ CS(=O)(=O)CC(O)CC(=O)Cc1ccccc1	addition of water to the C=C bond	-0.378
CS(=O)(=O)CC=CC(=O)Cc1ccccc1 + water (O) ⇌ CS(=O)(=O)CCC(O)C(=O)Cc1ccccc1	addition of water to the C=C bond	-0.478
CS(=O)(=O)CC=CC(=O)Cc1ccccc1 + chlorine (ClCl) ⇌ CS(=O)(=O)CC=CC(=O)Cc1ccccc1Cl + hydrogen chloride (Cl)	chlorination of the aromatic ring	-1.223
CS(=O)(=O)CC=CC(=O)Cc1ccccc1 + 1,3-butadiene (C=CC=C) ⇌ CS(=O)(=O)CC1CC=CCC1C(=O)Cc1ccccc1	Diels-Alder reaction with 1,3-butadiene	-1.578